Isomers of C11H10ClFO, calculated (gas phase, 298.15 K, machine-learned potential, ±1 kJ/mol)

isomer: ΔH relative to the lowest isomer listed (kJ/mol)
C=CO[C@@H](Cl)/C=C/c1ccc(F)cc1: 0.0
C=CO[C@@H](Cl)/C=C\c1ccc(F)cc1: 4.9